**Conformers, calculated (isolated molecules, atoms numbered as in the SMILES, hydrogens last, from a machine-learned potential, ±0.1 kcal/mol)**

**CO[C@H](C[C@H]1CCC[C@H]1C(C)(C)C)B(O)O**

conformer: shape | ΔE (kcal/mol)
1: C1-O2-C3-C4 -78°; O2-C3-C4-C5 177°; C3-C4-C5-C6 136°; C8-C9-C10-C11 -59°; O2-C3-B14-O15 3°; hydrogen bond O15-H···O2 2.04 Å | 0.00
2: C1-O2-C3-C4 -159°; O2-C3-C4-C5 56°; C3-C4-C5-C6 56°; C8-C9-C10-C11 -68°; O2-C3-B14-O15 18°; hydrogen bond O15-H···O2 2.23 Å | 0.97
3: C1-O2-C3-C4 69°; O2-C3-C4-C5 157°; C3-C4-C5-C6 139°; C8-C9-C10-C11 -57°; O2-C3-B14-O15 -38° | 5.50
4: C1-O2-C3-C4 -148°; O2-C3-C4-C5 66°; C3-C4-C5-C6 72°; C8-C9-C10-C11 -75°; O2-C3-B14-O15 102° | 5.62

**CO[C@H](C[C@H]1CCC[C@@H]1C(C)(C)C)B(O)O**

1: C1-O2-C3-C4 -72°; O2-C3-C4-C5 -67°; C3-C4-C5-C6 67°; C8-C9-C10-C11 -176°; O2-C3-B14-O15 -3°; hydrogen bond O15-H···O2 2.09 Å | 0.00
2: C1-O2-C3-C4 -68°; O2-C3-C4-C5 -69°; C3-C4-C5-C6 73°; C8-C9-C10-C11 -65°; O2-C3-B14-O15 -2°; hydrogen bond O15-H···O2 2.10 Å | 0.16
3: C1-O2-C3-C4 -151°; O2-C3-C4-C5 -71°; C3-C4-C5-C6 68°; C8-C9-C10-C11 66°; O2-C3-B14-O15 11°; hydrogen bond O15-H···O2 2.21 Å | 1.73
4: C1-O2-C3-C4 57°; O2-C3-C4-C5 75°; C3-C4-C5-C6 177°; C8-C9-C10-C11 174°; O2-C3-B14-O15 163°; hydrogen bond O16-H···O2 2.25 Å | 4.60

**CO[C@H](C[C@@H]1CCC[C@H]1C(C)(C)C)B(O)O**

1: C1-O2-C3-C4 -72°; O2-C3-C4-C5 -52°; C3-C4-C5-C6 -72°; C8-C9-C10-C11 65°; O2-C3-B14-O15 -2°; hydrogen bond O15-H···O2 2.11 Å | 0.00
2: C1-O2-C3-C4 -78°; O2-C3-C4-C5 -57°; C3-C4-C5-C6 -79°; C8-C9-C10-C11 -176°; O2-C3-B14-O15 3°; hydrogen bond O15-H···O2 2.10 Å | 0.11
3: C1-O2-C3-C4 -154°; O2-C3-C4-C5 -62°; C3-C4-C5-C6 -83°; C8-C9-C10-C11 -176°; O2-C3-B14-O15 15°; hydrogen bond O15-H···O2 2.23 Å | 3.51
4: C1-O2-C3-C4 -71°; O2-C3-C4-C5 -49°; C3-C4-C5-C6 -58°; C8-C9-C10-C11 176°; O2-C3-B14-O15 -4° | 7.52